# Proton affinities of CC(C)N1CC(C=O)CC1=O (calculated, isolated molecules, 298.15 K, ±0.5 kcal/mol)

ion formed,atom,proton affinity (kcal/mol)
CC(C)N1CC(C=O)CC1=[OH+],O,218.1